## Calculated conformers of Sc1ncc2ccccc2n1 (isolated molecules, atoms numbered as in the SMILES, hydrogens last, ±0.1 kcal/mol)

{"conformer": "1", "shape": "H12-S1-C2-N3 -180°", "energy_above_the_lowest_kcal_per_mol": 0.00}
{"conformer": "2", "shape": "H12-S1-C2-N3 0°", "energy_above_the_lowest_kcal_per_mol": 0.11}